**Effects of one substituent, calculated (isolated molecules, 298.15 K, ±2 kJ/mol)**

Bond dissociation enthalpy

substituent        molecule                product                          bond dissociation enthalpy (kJ/mol)
dimethylphosphino  C=CCC(C#N)P(C)C         C=C[CH]C(C#N)P(C)C + [H]         361.0
isopropyl          C=CCC(C#N)C(C)C         C=C[CH]C(C#N)C(C)C + [H]         361.7
H                  C=CCCC#N                C=C[CH]CC#N + [H]                362.2
methylsulfonyl     C=CCC(C#N)S(C)(=O)=O    C=C[CH]C(C#N)S(C)(=O)=O + [H]    364.0
phenyl             C=CCC(C#N)c1ccccc1      C=C[CH]C(C#N)c1ccccc1 + [H]      366.1
4-methoxyphenyl    C=CCC(C#N)c1ccc(OC)cc1  C=C[CH]C(C#N)c1ccc(OC)cc1 + [H]  367.1
acetoxy            C=CCC(C#N)OC(C)=O       C=C[CH]C(C#N)OC(C)=O + [H]       369.8

substituent    molecule                                   product                                            bond dissociation enthalpy (kJ/mol)
dimethylamino  CN(C)CNS(=O)(=O)c1cccc(C(F)(F)F)c1         CN(C)CNS(=O)(=O)c1[c]c(C(F)(F)F)ccc1 + [H]         477.1
carbamoyl      NC(=O)CNS(=O)(=O)c1cccc(C(F)(F)F)c1        NC(=O)CNS(=O)(=O)c1[c]c(C(F)(F)F)ccc1 + [H]        482.0
formyl         O=CCNS(=O)(=O)c1cccc(C(F)(F)F)c1           O=CCNS(=O)(=O)c1[c]c(C(F)(F)F)ccc1 + [H]           482.3
hydroxymethyl  O=S(=O)(NCCO)c1cccc(C(F)(F)F)c1            O=S(=O)(NCCO)c1[c]c(C(F)(F)F)ccc1 + [H]            482.4
isopropyl      CC(C)CNS(=O)(=O)c1cccc(C(F)(F)F)c1         CC(C)CNS(=O)(=O)c1[c]c(C(F)(F)F)ccc1 + [H]         483.1
methylthio     CSCNS(=O)(=O)c1cccc(C(F)(F)F)c1            CSCNS(=O)(=O)c1[c]c(C(F)(F)F)ccc1 + [H]            483.2
H              CNS(=O)(=O)c1cccc(C(F)(F)F)c1              CNS(=O)(=O)c1[c]c(C(F)(F)F)ccc1 + [H]              483.3
aminomethyl    NCCNS(=O)(=O)c1cccc(C(F)(F)F)c1            NCCNS(=O)(=O)c1[c]c(C(F)(F)F)ccc1 + [H]            483.5
vinyl          C=CCNS(=O)(=O)c1cccc(C(F)(F)F)c1           C=CCNS(=O)(=O)c1[c]c(C(F)(F)F)ccc1 + [H]           483.7
chloro         O=S(=O)(NCCl)c1cccc(C(F)(F)F)c1            O=S(=O)(NCCl)c1[c]c(C(F)(F)F)ccc1 + [H]            484.2
ethynyl        C#CCNS(=O)(=O)c1cccc(C(F)(F)F)c1           C#CCNS(=O)(=O)c1[c]c(C(F)(F)F)ccc1 + [H]           484.5
nitro          O=[N+]([O-])CNS(=O)(=O)c1cccc(C(F)(F)F)c1  O=[N+]([O-])CNS(=O)(=O)c1[c]c(C(F)(F)F)ccc1 + [H]  485.6

Deprotonation enthalpy

substituent      molecule                 product                      deprotonation enthalpy (kJ/mol)
nitro            CC(C)C(C)CC[N+](=O)[O-]  CC(C)C(C)C[CH-][N+](=O)[O-]  1482.0
formyl           CC(C)C(C)CCC=O           CC(C)C(C)C[CH-]C=O           1512.2
acetyl           CC(=O)CCC(C)C(C)C        CC(=O)[CH-]CC(C)C(C)C        1522.8
methylsulfonyl   CC(C)C(C)CCS(C)(=O)=O    CC(C)C(C)C[CH-]S(C)(=O)=O    1532.5
carboxy          CC(C)C(C)CCC(=O)O        CC(C)C(C)C[CH-]C(=O)O        1534.5
methoxycarbonyl  COC(=O)CCC(C)C(C)C       COC(=O)[CH-]CC(C)C(C)C       1539.7
cyano            CC(C)C(C)CCC#N           CC(C)C(C)C[CH-]C#N           1558.4
carbamoyl        CC(C)C(C)CCC(N)=O        CC(C)C(C)C[CH-]C(N)=O        1558.5